Reaction thermochemistry, calculated (isolated molecules, 298.15 K, ±0.8 kcal/mol)

reaction: type, reaction enthalpy (kcal/mol), Gibbs energy of reaction (kcal/mol)
CC(=O)Oc1ccc(-c2ccncc2)cc1 + O[N+](=O)[O-] (nitric acid) → CC(=O)Oc1ccc(-c2ccncc2)c([N+](=O)[O-])c1 + O (water): nitration of the aromatic ring with nitric acid, -24.6, -23.1
CC(=O)Oc1ccc(-c2ccncc2)cc1 + O (water) → CC(=O)O (acetic acid) + Oc1ccc(-c2ccncc2)cc1: hydrolysis of the C(=O)-O bond, -2.3, -3.7
CC(=O)Oc1ccc(-c2ccncc2)cc1 + ClCl (chlorine) → CC(=O)Oc1ccc(-c2ccncc2Cl)cc1 + Cl (hydrogen chloride): chlorination of the aromatic ring, -26.9, -26.3
CC(=O)Oc1ccc(-c2ccncc2)cc1 + ClCl (chlorine) → O=C(CCl)Oc1ccc(-c2ccncc2)cc1 + Cl (hydrogen chloride): chlorination of a saturated carbon, -22.5, -21.5
CC(=O)Oc1ccc(C(C)=O)cc1 + C#N (hydrogen cyanide) → CC(=O)Oc1ccc(C(C)(O)C#N)cc1: addition of hydrogen cyanide to the carbonyl group, -7.7, 3.8
CC(=O)Oc1ccc(C(C)=O)cc1 + NO (hydroxylamine) → CC(=O)Oc1ccc(C(C)=NO)cc1 + O (water): oxime formation, -9.7, -8.5
CC(=O)Oc1ccc(C(C)=O)cc1 + ClCl (chlorine) → CC(=O)c1ccc(OC(=O)CCl)cc1 + Cl (hydrogen chloride): chlorination of a saturated carbon, -22.5, -21.5
CC(=O)Oc1ccc(C(C)=O)cc1 + C (methane) → CC(=O)Oc1ccc(C)cc1 + CC=O (acetaldehyde): exchange of groups with methane, 10.5, 7.5
CC(=O)Oc1ccc(C2CC2)cc1 + ClCl (chlorine) → CC(=O)Oc1ccc(C2CC2)cc1Cl + Cl (hydrogen chloride): chlorination of the aromatic ring, -28.7, -28.0
CC(=O)Oc1ccc(C2CC2)cc1 + ClCl (chlorine) → CC(=O)Oc1ccc(C2CC2)c(Cl)c1 + Cl (hydrogen chloride): chlorination of the aromatic ring, -28.7, -28.3
CC(=O)Oc1ccc(C2CC2)cc1 + O (water) → CC(=O)O (acetic acid) + Oc1ccc(C2CC2)cc1: hydrolysis of the C(=O)-O bond, -1.7, -3.0
CC(=O)Oc1ccc(C2CC2)cc1 + ClCl (chlorine) → CC(=O)Oc1ccc(C2CC2Cl)cc1 + Cl (hydrogen chloride): chlorination of a saturated carbon, -27.6, -27.2